Electron affinities of radicals, calculated (gas phase, 298.15 K, machine-learned potential, ±2 kJ/mol):

radical: anion | electron affinity (kJ/mol)
- CC#CC#C[CH]C(=O)O: CC#CC#C[CH-]C(=O)O | 217.2
- CC#CC#CCC([O])=O: CC#CC#CCC(=O)[O-] | 357.5